## Calculated bond dissociation enthalpies of CSCC=CCl (gas phase, 298.15 K, ±1.8 kJ/mol)

bond: radicals formed, bond dissociation enthalpy (kJ/mol)
C-S: [CH3] + [S]CC=CCl, 315.2
C-S: C[S] + [CH2]C=CCl, 243.4
C-C: [CH2]SC + [CH]=CCl, 400.3
C-Cl: [CH]=CCSC + [Cl], 400.8
C-H: [CH2]SCC=CCl + [H], 395.4
C-H: CS[CH]C=CCl + [H], 340.0
C-H: CSC[C]=CCl + [H], 459.1
C-H: CSCC=[C]Cl + [H], 456.8